## Electron affinities of radicals, calculated (isolated molecules, 298.15 K, from a machine-learned potential, ±0.5 kcal/mol)

| radical | anion | electron affinity (kcal/mol) |
| --- | --- | --- |
| [C]#CCC1CCC=C1C | [C-]#CCC1CCC=C1C | 67.9 |